# Calculated geometry (gas phase, Å, at the energy minimum)

39
C12H19NO5S2
N 1.908 1.263 -0.720
C -1.374 -1.943 -2.856
C -1.134 0.672 1.565
H 1.172 -1.654 2.674
H 3.206 -1.080 -0.310
C 0.786 0.386 -0.100
H -2.978 2.164 0.014
C 2.277 -1.503 0.070
H 2.244 0.161 1.477
H 1.865 -1.968 -2.026
O -1.565 -2.183 -0.277
H 0.752 -2.716 -0.879
S -1.339 -1.167 -1.269
C 1.324 -1.815 -1.095
O 2.304 2.192 -0.037
S 0.560 0.994 3.779
H -2.045 3.458 0.766
C -0.929 2.180 -0.540
H 0.473 -0.084 -2.169
C 1.544 -0.474 0.933
H 1.395 1.581 2.915
H -0.630 -2.733 -2.895
H 2.528 -2.395 0.641
O -0.413 2.310 -1.629
H -2.374 -2.362 -2.945
H -1.724 1.441 2.062
H -1.204 -1.192 -3.621
H -2.477 3.564 -0.962
H -1.830 -0.022 1.097
C 0.585 -1.117 1.928
C -2.190 2.896 -0.157
O -2.232 -0.044 -1.316
C -0.233 1.340 0.525
C -0.320 -0.093 2.607
H -0.053 -1.842 1.417
C 0.370 -0.602 -1.217
H -1.013 -0.620 3.265
H 0.367 2.079 1.069
O 2.397 0.929 -1.784

Structure: CC(=O)[C@H]1C[C@H](S)C[C@H]2CC[C@@H](S(C)(=O)=O)[C@]21[N+](=O)[O-]

39
C12H19NO5S2
H 1.308 1.173 -2.761
H 0.463 1.369 0.120
H -1.245 -1.858 0.488
H -1.254 1.328 -2.374
C 0.056 -0.523 -0.574
O -0.445 0.833 2.099
O -0.741 -2.452 -1.703
N -0.393 -1.293 -1.856
H -2.555 -1.386 2.635
C -2.356 -0.109 -0.142
H -0.956 -2.042 2.981
H -0.830 2.738 -1.418
H 3.328 -0.113 -1.117
S -3.712 2.136 -1.010
H -3.764 1.470 -2.171
H -1.985 1.898 0.525
C -2.170 1.385 -0.420
H -3.182 -0.246 0.556
H -1.524 -0.600 3.861
O 1.338 -1.696 2.108
S 2.275 -1.115 1.186
H 1.691 1.063 1.903
O 3.536 -1.758 0.963
C -0.919 -0.257 1.847
C 2.306 -0.261 -1.459
C -1.532 -1.122 2.909
H 3.198 1.035 0.907
C 1.538 1.061 -1.705
C -1.077 -0.785 0.425
C 1.492 -1.071 -0.425
H 2.369 -0.838 -2.379
C 0.255 0.959 -0.870
H 1.510 -2.144 -0.632
H -2.647 -0.618 -1.064
H 3.220 0.433 2.582
C 2.617 0.543 1.683
C -1.002 1.663 -1.368
O -0.332 -0.726 -2.934
H 2.122 1.928 -1.399

Structure: CC(=O)[C@H]1C[C@H](S)C[C@@H]2CC[C@@H](S(C)(=O)=O)[C@]21[N+](=O)[O-]

16
C7H6N2O
C -0.285 -0.270 0.625
C 0.992 0.481 -2.584
N -1.011 -0.542 2.588
H 0.709 2.473 -0.001
C 1.182 1.725 -2.080
C 0.722 1.680 -0.727
H -0.660 -2.368 -0.054
O 0.447 -0.338 -1.646
H 1.597 2.567 -2.604
H -1.249 -0.279 3.525
N -0.479 0.381 1.772
C -1.161 -1.750 2.001
H -1.576 -2.588 2.531
C 0.288 0.409 -0.517
C -0.698 -1.618 0.714
H 1.181 0.036 -3.543

Structure: c1coc(-c2cc[nH]n2)c1

16
C6H5F4N
H -0.624 1.304 -0.859
H 3.028 0.325 -1.151
C -0.117 -1.262 0.970
C 1.174 -0.980 0.456
F 1.665 1.134 -2.366
F -2.725 1.106 1.064
C -0.971 -0.315 0.455
H -2.826 -0.865 1.363
H 2.086 -1.517 0.653
N -0.251 0.525 -0.345
H -0.394 -2.064 1.631
C -2.427 -0.155 0.642
F 2.332 2.085 -0.528
F -3.093 -0.318 -0.536
C 2.089 0.870 -1.098
C 1.054 0.127 -0.349

Structure: FC(F)c1ccc(C(F)F)[nH]1